## Calculated conformers (isolated molecules, atoms numbered as in the SMILES, hydrogens last, ±0.1 kcal/mol)

### CC(=O)N([C@H](C)CNO)[C@@]1(C(F)(F)F)O[C@H]1S(N)(=O)=O

conformer: shape | ΔE (kcal/mol)
- 1: C1-C2-N4-C5 170°; C2-N4-C5-C6 -137°; N4-C5-C7-N8 -56°; C5-C7-N8-O9 -69°; C7-N8-O9-H31 95°; hydrogen bond O9-H···O3 1.92 Å | 0.00
- 2: C1-C2-N4-C5 -176°; C2-N4-C5-C6 65°; N4-C5-C7-N8 -163°; C5-C7-N8-O9 78°; C7-N8-O9-H31 -133°; hydrogen bond N18-H···O9 1.92 Å | 3.25
- 3: C1-C2-N4-C5 5°; C2-N4-C5-C6 73°; N4-C5-C7-N8 -151°; C5-C7-N8-O9 180°; C7-N8-O9-H31 126°; hydrogen bond N18-H···O3 2.05 Å | 4.41
- 4: C1-C2-N4-C5 -1°; C2-N4-C5-C6 -143°; N4-C5-C7-N8 -167°; C5-C7-N8-O9 175°; C7-N8-O9-H31 123°; hydrogen bond N18-H···O3 2.08 Å | 5.51
- 5: C1-C2-N4-C5 -168°; C2-N4-C5-C6 -150°; N4-C5-C7-N8 -51°; C5-C7-N8-O9 -77°; C7-N8-O9-H31 99°; hydrogen bond O9-H···O3 1.89 Å | 6.58

### CC(=O)N([C@H](C)CNO)[C@@]1(C(F)(F)F)O[C@@H]1S(N)(=O)=O

- 1: C1-C2-N4-C5 180°; C2-N4-C5-C6 -142°; N4-C5-C7-N8 -49°; C5-C7-N8-O9 -75°; C7-N8-O9-H31 96°; hydrogen bond O9-H···O3 1.90 Å | 0.00
- 2: C1-C2-N4-C5 -180°; C2-N4-C5-C6 -146°; N4-C5-C7-N8 -52°; C5-C7-N8-O9 80°; C7-N8-O9-H31 128°; hydrogen bond N8-H···O3 2.20 Å | 2.20
- 3: C1-C2-N4-C5 177°; C2-N4-C5-C6 -144°; N4-C5-C7-N8 -53°; C5-C7-N8-O9 80°; C7-N8-O9-H31 127°; hydrogen bond N8-H···O3 2.23 Å | 2.28
- 4: C1-C2-N4-C5 179°; C2-N4-C5-C6 68°; N4-C5-C7-N8 -144°; C5-C7-N8-O9 58°; C7-N8-O9-H31 125° | 4.32
- 5: C1-C2-N4-C5 -3°; C2-N4-C5-C6 -137°; N4-C5-C7-N8 -162°; C5-C7-N8-O9 78°; C7-N8-O9-H31 -134° | 4.60

### CC(=O)N([C@H](CO)c1ccnc(C(F)(F)F)c1)P(C)C

- 1: C1-C2-N4-C5 179°; C2-N4-C5-C6 60°; N4-C5-C6-O7 141°; C5-C6-O7-H27 175°; N4-C5-C8-C9 169° | 0.00
- 2: C1-C2-N4-C5 -176°; C2-N4-C5-C6 48°; N4-C5-C6-O7 155°; C5-C6-O7-H27 98°; N4-C5-C8-C9 35° | 0.84
- 3: C1-C2-N4-C5 10°; C2-N4-C5-C6 -166°; N4-C5-C6-O7 62°; C5-C6-O7-H27 -86°; N4-C5-C8-C9 -156° | 1.36
- 4: C1-C2-N4-C5 6°; C2-N4-C5-C6 -114°; N4-C5-C6-O7 173°; C5-C6-O7-H27 72°; N4-C5-C8-C9 -84° | 3.04
- 5: C1-C2-N4-C5 -5°; C2-N4-C5-C6 -146°; N4-C5-C6-O7 52°; C5-C6-O7-H27 68°; N4-C5-C8-C9 -138° | 3.44

### CC(=O)N(C(F)(F)F)[C@]1(C(=O)NC2CC2)C[C@H]2CCCOC[C@@H]2C1

- 1: C1-C2-N4-C5 32°; C2-N4-C5-F6 -92°; C2-N4-C9-C10 -91°; N4-C9-C10-O11 -134°; C9-C10-N12-C13 176°; hydrogen bond N12-H···O3 2.00 Å | 0.00
- 2: C1-C2-N4-C5 32°; C2-N4-C5-F6 28°; C2-N4-C9-C10 -91°; N4-C9-C10-O11 -130°; C9-C10-N12-C13 177°; hydrogen bond N12-H···O3 1.99 Å | 0.24
- 3: C1-C2-N4-C5 -21°; C2-N4-C5-F6 -22°; C2-N4-C9-C10 -46°; N4-C9-C10-O11 -45°; C9-C10-N12-C13 -180° | 3.63
- 4: C1-C2-N4-C5 31°; C2-N4-C5-F6 -91°; C2-N4-C9-C10 -91°; N4-C9-C10-O11 -130°; C9-C10-N12-C13 177°; hydrogen bond N12-H···O3 1.99 Å | 4.07
- 5: C1-C2-N4-C5 -19°; C2-N4-C5-F6 -22°; C2-N4-C9-C10 -47°; N4-C9-C10-O11 -43°; C9-C10-N12-C13 179° | 4.34

### CC(=O)N(C(F)(F)F)[C@]1(C(=O)NC2CC2)C[C@@H]2CCCOC[C@@H]2C1

- 1: C1-C2-N4-C5 -33°; C2-N4-C5-F6 -28°; C2-N4-C9-C10 91°; N4-C9-C10-O11 134°; C9-C10-N12-C13 -175°; hydrogen bond N12-H···O3 2.01 Å | 0.00
- 2: C1-C2-N4-C5 -18°; C2-N4-C5-F6 -3°; C2-N4-C9-C10 -49°; N4-C9-C10-O11 -50°; C9-C10-N12-C13 -174° | 0.88
- 3: C1-C2-N4-C5 -10°; C2-N4-C5-F6 -24°; C2-N4-C9-C10 69°; N4-C9-C10-O11 -152°; C9-C10-N12-C13 -178° | 0.92
- 4: C1-C2-N4-C5 32°; C2-N4-C5-F6 148°; C2-N4-C9-C10 -91°; N4-C9-C10-O11 -131°; C9-C10-N12-C13 176°; hydrogen bond N12-H···O3 1.97 Å | 1.38
- 5: C1-C2-N4-C5 -40°; C2-N4-C5-F6 -28°; C2-N4-C9-C10 -160°; N4-C9-C10-O11 -141°; C9-C10-N12-C13 -178° | 4.05

### CC(=O)N(C(F)(F)F)[C@@]1(C(=O)NC2CC2)C[C@@H]2CCCOC[C@@H]2C1

- 1: C1-C2-N4-C5 9°; C2-N4-C5-F6 -80°; C2-N4-C9-C10 -65°; N4-C9-C10-O11 152°; C9-C10-N12-C13 177° | 0.00
- 2: C1-C2-N4-C5 32°; C2-N4-C5-F6 -93°; C2-N4-C9-C10 -92°; N4-C9-C10-O11 -127°; C9-C10-N12-C13 178°; hydrogen bond N12-H···O3 1.99 Å | 0.14
- 3: C1-C2-N4-C5 11°; C2-N4-C5-F6 -104°; C2-N4-C9-C10 52°; N4-C9-C10-O11 -146°; C9-C10-N12-C13 177° | 0.15
- 4: C1-C2-N4-C5 9°; C2-N4-C5-F6 26°; C2-N4-C9-C10 50°; N4-C9-C10-O11 44°; C9-C10-N12-C13 -179° | 1.12
- 5: C1-C2-N4-C5 15°; C2-N4-C5-F6 160°; C2-N4-C9-C10 -119°; N4-C9-C10-O11 -139°; C9-C10-N12-C13 8° | 4.53